Conformers, computed (isolated molecules, atoms numbered as in the SMILES, hydrogens last, ±0.4 kJ/mol):

NCCCCCCC(N)=O:

conformer: shape | relative energy (kJ/mol)
1: H11-N1-C2-C3 -59°; N1-C2-C3-C4 178°; C2-C3-C4-C5 -178°; C3-C4-C5-C6 66°; C4-C5-C6-C7 64° | 0.0
2: H11-N1-C2-C3 179°; N1-C2-C3-C4 -179°; C2-C3-C4-C5 -180°; C3-C4-C5-C6 180°; C4-C5-C6-C7 179° | 1.6
3: H11-N1-C2-C3 173°; N1-C2-C3-C4 66°; C2-C3-C4-C5 175°; C3-C4-C5-C6 65°; C4-C5-C6-C7 175° | 2.1
4: H11-N1-C2-C3 -60°; N1-C2-C3-C4 66°; C2-C3-C4-C5 -180°; C3-C4-C5-C6 -174°; C4-C5-C6-C7 -62° | 2.5
5: H11-N1-C2-C3 -56°; N1-C2-C3-C4 -65°; C2-C3-C4-C5 179°; C3-C4-C5-C6 65°; C4-C5-C6-C7 173° | 2.6

O=C(CCO)O/N=C/c1ccccc1:

1: O1-C2-C3-C4 -9°; C2-C3-C4-O5 64°; C3-C4-O5-H19 -65°; O1-C2-O6-N7 -2°; C2-O6-N7-C8 179°; hydrogen bond O5-H···O1 2.16 Å | 0.0
2: O1-C2-C3-C4 3°; C2-C3-C4-O5 -64°; C3-C4-O5-H19 67°; O1-C2-O6-N7 179°; C2-O6-N7-C8 179°; hydrogen bond O5-H···O1 2.18 Å | 0.5
3: O1-C2-C3-C4 0°; C2-C3-C4-O5 180°; C3-C4-O5-H19 180°; O1-C2-O6-N7 0°; C2-O6-N7-C8 -180° | 11.3
4: O1-C2-C3-C4 0°; C2-C3-C4-O5 178°; C3-C4-O5-H19 71°; O1-C2-O6-N7 -180°; C2-O6-N7-C8 179° | 13.8
5: O1-C2-C3-C4 9°; C2-C3-C4-O5 177°; C3-C4-O5-H19 71°; O1-C2-O6-N7 2°; C2-O6-N7-C8 -176° | 14.1

O=C(CCO)O/N=C\c1ccccc1:

1: O1-C2-C3-C4 -7°; C2-C3-C4-O5 63°; C3-C4-O5-H19 -66°; O1-C2-O6-N7 -1°; C2-O6-N7-C8 -180°; hydrogen bond O5-H···O1 2.17 Å | 0.0
2: O1-C2-C3-C4 -119°; C2-C3-C4-O5 -77°; C3-C4-O5-H19 61°; O1-C2-O6-N7 0°; C2-O6-N7-C8 175° | 8.2
3: O1-C2-C3-C4 -68°; C2-C3-C4-O5 -64°; C3-C4-O5-H19 169°; O1-C2-O6-N7 -6°; C2-O6-N7-C8 157° | 9.3
4: O1-C2-C3-C4 -179°; C2-C3-C4-O5 -68°; C3-C4-O5-H19 68°; O1-C2-O6-N7 1°; C2-O6-N7-C8 -173° | 9.5